Tautomers (calculated, gas phase, 298.15 K, machine-learned potential, ±2 kJ/mol)

{"tautomer_a": "O=C(O)C(=C(O)O)C1CC1", "tautomer_b": "O=C(O)C(C(=O)O)C1CC1", "delta_h_a_to_b_kj_per_mol": -29, "delta_g_a_to_b_kj_per_mol": -35}
{"tautomer_a": "C=C(O)Oc1cc(CC)cc(SC)c1", "tautomer_b": "CCc1cc(OC(C)=O)cc(SC)c1", "delta_h_a_to_b_kj_per_mol": -101, "delta_g_a_to_b_kj_per_mol": -103}
{"tautomer_a": "NC(O)=C(O)C(=O)OC=[N+]([O-])O", "tautomer_b": "NC(=O)C(O)C(=O)OC[N+](=O)[O-]", "delta_h_a_to_b_kj_per_mol": -103, "delta_g_a_to_b_kj_per_mol": -98}
{"tautomer_a": "N=C(O)C(O)=C(O)OC[N+](=O)[O-]", "tautomer_b": "NC(=O)C(O)C(=O)OC[N+](=O)[O-]", "delta_h_a_to_b_kj_per_mol": -100, "delta_g_a_to_b_kj_per_mol": -103}
{"tautomer_a": "NC(=O)C(O)=C(O)OC[N+](=O)[O-]", "tautomer_b": "NC(=O)C(O)C(=O)OC[N+](=O)[O-]", "delta_h_a_to_b_kj_per_mol": -47, "delta_g_a_to_b_kj_per_mol": -48}
{"tautomer_a": "NC(O)C(=O)C(=O)OC[N+](=O)[O-]", "tautomer_b": "NC(=O)C(O)C(=O)OC[N+](=O)[O-]", "delta_h_a_to_b_kj_per_mol": -95, "delta_g_a_to_b_kj_per_mol": -91}